# Computed bonds broken and formed (isolated molecules, 298.15 K, bond dissociation enthalpies in kcal/mol, machine-learned potential, ±0.6 kcal/mol)

C=CC1CCN(O)C(=O)C1 + N → NO + C=CC1CCNC(=O)C1; broken O-N in C=CC1CCN(O)C(=O)C1 71.9, N-H in N 107.2; formed O-N in NO 63.6, N-H in C=CC1CCNC(=O)C1 107.5; ΔH 179.1 - 171.1 = 8.0 kcal/mol

C=CC(OC(=O)CCCO)c1ccc(Cl)cc1 + CCl → C + C=CC(OC(=O)CC(Cl)CO)c1ccc(Cl)cc1; broken H-C in C=CC(OC(=O)CCCO)c1ccc(Cl)cc1 99.9, C-Cl in CCl 83.6; formed H-C in C 104.7, C-Cl in C=CC(OC(=O)CC(Cl)CO)c1ccc(Cl)cc1 84.4; ΔH 183.5 - 189.1 = -5.6 kcal/mol